Proton affinities of O=C1NC(=O)C(CO)N1 (calculated, isolated molecules, 298.15 K, machine-learned potential, ±0.5 kcal/mol):

{"ion_formed": "O=C1NC(=[OH+])C(CO)N1", "atom": "O", "proton_affinity_kcal_per_mol": 201.2}
{"ion_formed": "O=C1NC(=[OH+])NC1CO", "atom": "O", "proton_affinity_kcal_per_mol": 201.1}